## Conformers of F/C(=N/c1cncnn1)c1c[nH]cn1 (calculated, isolated molecules, atoms numbered as in the SMILES, hydrogens last, ±0.1 kcal/mol)

conformer,shape,ΔE (kcal/mol)
1,C2-N3-C4-C5 112°; F1-C2-C10-C11 -12°,0.00
2,C2-N3-C4-C5 128°; F1-C2-C10-C11 -144°,1.21